# Bond strengths of CCC(N)C(=O)OCS, calculated (isolated molecules, 298.15 K, some bonds left out, machine-learned potential, ±0.5 kcal/mol)

| bond | radicals formed | bond dissociation enthalpy (kcal/mol) |
| --- | --- | --- |
| C-C | methyl radical, [CH3] + [CH2]C(N)C(=O)OCS | 90.3 |
| C-C | ethyl radical, [CH2]C + N[CH]C(=O)OCS | 69.7 |
| C-N | CC[CH]C(=O)OCS + amino radical, [NH2] | 80.2 |
| C-C | CC[CH]N + O=[C]OCS | 87.8 |
| C-O | CCC(N)[C]=O + [O]CS | 98.8 |
| C-S | [CH2]OC(=O)C(N)CC + sulfanyl radical, [SH] | 74.6 |
| C-H | [CH2]CC(N)C(=O)OCS + hydrogen atom, [H] | 102.3 |
| C-H | C[CH]C(N)C(=O)OCS + hydrogen atom, [H] | 99.6 |
| C-H | CC[C](N)C(=O)OCS + hydrogen atom, [H] | 81.1 |
| N-H | CCC([NH])C(=O)OCS + hydrogen atom, [H] | 101.2 |
| C-H | CCC(N)C(=O)O[CH]S + hydrogen atom, [H] | 96.8 |
| S-H | CCC(N)C(=O)OC[S] + hydrogen atom, [H] | 87.6 |